Enthalpies of isomers (computed, isolated molecules, 298.15 K, from a machine-learned potential, ±1.2 kJ/mol):

**C10H18S2**

isomer: enthalpy above the lowest of these (kJ/mol)
C=C[C@@H](S/C=C\SC)C(C)(C)C: 0
C=C[C@@H](S/C=C/SC)C(C)(C)C: 2

**C6H11NO3S**

CS(=O)(=O)[C@@H](C=O)/C=C\CN: 0
CS(=O)(=O)[C@@H](C=O)/C=C/CN: 3

**C9H12N2O3S**

COC(=O)[C@@H]1CC[C@H](Oc2nncs2)C1: 0
COC(=O)[C@@H]1CC[C@@H](Oc2nncs2)C1: 0

**C15H21FN4OSSi**

C[Si](C)(C)[C@@H]1CN[C@@H](/C=C\[C@@H]2CCc3onnc3[C@@]2(F)C#N)S1: 0
C[Si](C)(C)[C@@H]1CN[C@@H](/C=C/[C@@H]2CCc3onnc3[C@]2(F)C#N)S1: 1
C[Si](C)(C)[C@@H]1CN[C@H](/C=C/[C@@H]2CCc3onnc3[C@@]2(F)C#N)S1: 2
C[Si](C)(C)[C@@H]1CN[C@@H](/C=C\[C@@H]2CCc3onnc3[C@]2(F)C#N)S1: 3

**C13H19N3O5S**

CCO[C@@H]1C[C@@H](OC)[C@@H](/N=N/c2cnccc2S(C)(=O)=O)O1: 0
CCO[C@@H]1C[C@H](OC)[C@H](/N=N/c2cnccc2S(C)(=O)=O)O1: 3

**C10H12ClN7O3**

O=C(C[C@@H](c1nnno1)[C@]1(Cl)CCNCO1)c1nnc[nH]1: 0
O=C(C[C@@H](c1nnno1)[C@@]1(Cl)CCNCO1)c1nnc[nH]1: 0

**C12H12ClF4NO2S**

CN[C@@H]1c2c(OC)ccc(F)c2S[C@@H](OC(F)(F)F)[C@H]1Cl: 0
CN[C@@H]1c2c(OC)ccc(F)c2S[C@@H](OC(F)(F)F)[C@@H]1Cl: 0
CN[C@@H]1c2c(OC)ccc(F)c2S[C@H](OC(F)(F)F)[C@H]1Cl: 10
CN[C@@H]1c2c(OC)ccc(F)c2S[C@H](OC(F)(F)F)[C@@H]1Cl: 11

**C12H15NO2**

C=CO[C@@H](/C=C/c1ccncc1)CCO: 0
C=CO[C@@H](/C=C\c1ccncc1)CCO: 2